## Calculated conformers (gas phase, atoms numbered as in the SMILES, hydrogens last, ±0.1 kcal/mol)

### NS(=O)(=O)c1cnc(/C=N\O)c(Sc2ncccc2S)c1

conformer	shape	energy above the lowest (kcal/mol)
1	H22-N1-S2-O3 -128°; N1-S2-C5-C6 95°; N7-C8-C9-N10 3°; C9-N10-O11-H26 -2°; C8-C12-S13-C14 71°; hydrogen bond O11-H···N7 1.73 Å	0.00
2	H22-N1-S2-O3 -2°; N1-S2-C5-C6 -98°; N7-C8-C9-N10 3°; C9-N10-O11-H26 -2°; C8-C12-S13-C14 72°; hydrogen bond O11-H···N7 1.73 Å	0.09
3	H22-N1-S2-O3 2°; N1-S2-C5-C6 89°; N7-C8-C9-N10 110°; C9-N10-O11-H26 -180°; C8-C12-S13-C14 -67°	3.27
4	H22-N1-S2-O3 5°; N1-S2-C5-C6 -84°; N7-C8-C9-N10 -118°; C9-N10-O11-H26 177°; C8-C12-S13-C14 -109°	3.59

### CN(CCOc1nscc1Cl)c1cccc([N+](=O)[O-])c1

conformer	shape	energy above the lowest (kcal/mol)
1	C1-N2-C3-C4 -72°; N2-C3-C4-O5 -69°; C3-C4-O5-C6 95°; C4-O5-C6-N7 12°; C1-N2-C12-C13 -178°	0.00
2	C1-N2-C3-C4 67°; N2-C3-C4-O5 57°; C3-C4-O5-C6 76°; C4-O5-C6-N7 9°; C1-N2-C12-C13 4°	0.27
3	C1-N2-C3-C4 -99°; N2-C3-C4-O5 -177°; C3-C4-O5-C6 80°; C4-O5-C6-N7 -2°; C1-N2-C12-C13 -1°	1.71
4	C1-N2-C3-C4 -84°; N2-C3-C4-O5 -178°; C3-C4-O5-C6 81°; C4-O5-C6-N7 -2°; C1-N2-C12-C13 -11°	1.77
5	C1-N2-C3-C4 85°; N2-C3-C4-O5 -177°; C3-C4-O5-C6 -80°; C4-O5-C6-N7 1°; C1-N2-C12-C13 -170°	2.33

### OCSSCF

conformer	shape	energy above the lowest (kcal/mol)
1	H7-O1-C2-S3 64°; O1-C2-S3-S4 -82°; C2-S3-S4-C5 84°; S3-S4-C5-F6 -78°	0.00
2	H7-O1-C2-S3 -66°; O1-C2-S3-S4 62°; C2-S3-S4-C5 85°; S3-S4-C5-F6 -75°	1.82
3	H7-O1-C2-S3 -63°; O1-C2-S3-S4 -72°; C2-S3-S4-C5 86°; S3-S4-C5-F6 76°	2.85
4	H7-O1-C2-S3 -64°; O1-C2-S3-S4 148°; C2-S3-S4-C5 83°; S3-S4-C5-F6 -73°	3.54

### O=P(O)(O)Oc1cccc(-c2ccc(F)cc2)c1

conformer	shape	energy above the lowest (kcal/mol)
1	O1-P2-O3-H19 20°; O1-P2-O4-H20 18°; O1-P2-O5-C6 62°; P2-O5-C6-C7 133°; C9-C10-C11-C12 143°	0.00
2	O1-P2-O3-H19 17°; O1-P2-O4-H20 14°; O1-P2-O5-C6 62°; P2-O5-C6-C7 -60°; C9-C10-C11-C12 141°	0.02
3	O1-P2-O3-H19 18°; O1-P2-O4-H20 16°; O1-P2-O5-C6 61°; P2-O5-C6-C7 -52°; C9-C10-C11-C12 38°	0.06
4	O1-P2-O3-H19 177°; O1-P2-O4-H20 11°; O1-P2-O5-C6 56°; P2-O5-C6-C7 121°; C9-C10-C11-C12 -143°	0.43
5	O1-P2-O3-H19 -177°; O1-P2-O4-H20 -14°; O1-P2-O5-C6 -61°; P2-O5-C6-C7 -140°; C9-C10-C11-C12 -145°	0.83

### CC[C@@H](O)OC

conformer	shape	energy above the lowest (kcal/mol)
1	C1-C2-C3-O4 174°; C2-C3-O4-H13 56°; C2-C3-O5-C6 170°	0.00
2	C1-C2-C3-O4 59°; C2-C3-O4-H13 57°; C2-C3-O5-C6 170°	0.21
3	C1-C2-C3-O4 -63°; C2-C3-O4-H13 58°; C2-C3-O5-C6 170°	0.51
4	C1-C2-C3-O4 -179°; C2-C3-O4-H13 -175°; C2-C3-O5-C6 -57°	1.38
5	C1-C2-C3-O4 68°; C2-C3-O4-H13 -174°; C2-C3-O5-C6 -55°	1.63

### NC/C=C/[C@@H](F)C=O

conformer	shape	energy above the lowest (kcal/mol)
1	H9-N1-C2-C3 59°; N1-C2-C3-C4 2°; C3-C4-C5-F6 -1°; C4-C5-C7-O8 73°	0.00
2	H9-N1-C2-C3 175°; N1-C2-C3-C4 126°; C3-C4-C5-F6 -1°; C4-C5-C7-O8 74°	0.30
3	H9-N1-C2-C3 -63°; N1-C2-C3-C4 -116°; C3-C4-C5-F6 -2°; C4-C5-C7-O8 75°	0.33
4	H9-N1-C2-C3 -175°; N1-C2-C3-C4 -122°; C3-C4-C5-F6 -1°; C4-C5-C7-O8 74°	0.34
5	H9-N1-C2-C3 70°; N1-C2-C3-C4 7°; C3-C4-C5-F6 130°; C4-C5-C7-O8 90°	0.54